Geometry of OB(O)[C@@]12CCC[C@@H](O)[C@@H]1CCC2, C9H17BO3 (calculated, isolated molecules, Å, at the energy minimum)

Rotational constants (GHz): 0.931, 0.867, 0.632

30
OB(O)[C@@]12CCC[C@@H](O)[C@@H]1CCC2
H 1.91 -1.84 -0.87
C 0.57 0.54 1.25
H 0.35 1.68 -2.03
H 0.34 -2.51 1.61
H -0.54 2.17 2.13
C 1.49 -1.49 0.08
H 2.31 -1.46 0.80
H -2.59 -0.01 -0.93
H 0.54 -3.46 0.16
H -2.49 2.00 0.57
C -0.42 1.69 1.16
C -1.76 1.19 0.65
H 3.39 0.24 -0.12
C 0.37 -2.45 0.53
H 1.52 0.88 1.68
H -1.44 -2.52 -0.71
O 3.11 0.87 -0.78
C -0.93 -1.84 -0.03
O -1.39 1.45 -1.74
H -0.03 2.46 0.48
B 1.75 0.84 -1.00
H -2.17 0.48 1.37
C -1.65 0.49 -0.70
H -2.02 2.17 -1.67
C 0.82 -0.12 -0.12
H -0.36 -0.77 -1.81
H 0.17 -0.21 1.95
O 1.31 1.69 -1.95
H -1.63 -1.63 0.79
C -0.53 -0.54 -0.75